**Calculated reaction thermochemistry (isolated molecules, 298.15 K, machine-learned potential, ±0.6 kcal/mol)**

{"reaction": "CC(=O)SCC(F)F + chlorine (ClCl) → O=C(CCl)SCC(F)F + hydrogen chloride (Cl)", "type": "chlorination of a saturated carbon", "delta_h_kcal_per_mol": -22.4}
{"reaction": "CC(=O)SCC(F)F + hydrogen peroxide (OO) → CC(=O)S(=O)CC(F)F + water (O)", "type": "oxidation of the sulfur atom with hydrogen peroxide", "delta_h_kcal_per_mol": -40.1}
{"reaction": "CC(=O)SCC(F)F + methane (C) → CC(F)F + CSC(C)=O", "type": "exchange of groups with methane", "delta_h_kcal_per_mol": 0.8}
{"reaction": "CC(=O)SCC(F)F + chlorine (ClCl) → CC(=O)SCC(F)(F)Cl + hydrogen chloride (Cl)", "type": "chlorination of a saturated carbon", "delta_h_kcal_per_mol": -28.8}